## Isomers of C5H8O2 (calculated, isolated molecules, 298.15 K, ±0.014 eV)

isomer: ΔH relative to the lowest isomer listed (eV)
CC(=O)[C@@H]1C[C@@H]1O: 0.000
C=C[C@@H](O)[C@@H]1CO1: 1.096
C#CCOCOC: 1.887